# Calculated bond dissociation enthalpies (gas phase, 298.15 K, some bonds left out, ±1.9 kJ/mol)

## C=CCC(Cl)CCC

bond: radicals formed; bond dissociation enthalpy (kJ/mol)
C-C: [CH2]C=C + CCC[CH]Cl; 308
C-Cl: C=CC[CH]CCC + [Cl]; 359
C-H: C=C[CH]C(Cl)CCC + [H]; 361
C-C: C=CC[CH]Cl + [CH2]CC; 371
C-C: [CH2]C(Cl)CC=C + [CH2]C; 372
C-C: [CH2]CC(Cl)CC=C + [CH3]; 375
C-H: C=CC[C](Cl)CCC + [H]; 405
C-H: C=CCC(Cl)[CH]CC + [H]; 413
C-H: C=CCC(Cl)C[CH]C + [H]; 414
C-C: [CH]=C + [CH2]C(Cl)CCC; 419
C-H: [CH2]CCC(Cl)CC=C + [H]; 424
C-H: C=[C]CC(Cl)CCC + [H]; 452
C-H: [CH]=CCC(Cl)CCC + [H]; 465

## COC(=O)CC(C)N

C-C: [CH2]C(=O)OC + C[CH]N; 338
C-C: COC(=O)C[CH]N + [CH3]; 349
C-N: C[CH]CC(=O)OC + [NH2]; 367
C-O: [CH3] + CC(N)CC([O])=O; 369
C-H: COC(=O)C[C](C)N + [H]; 382
C-H: COC(=O)[CH]C(C)N + [H]; 400
C-C: CO[C]=O + [CH2]C(C)N; 401
C-H: [CH2]OC(=O)CC(C)N + [H]; 416
C-O: C[O] + CC(N)C[C]=O; 422
N-H: COC(=O)CC(C)[NH] + [H]; 425
C-H: [CH2]C(N)CC(=O)OC + [H]; 429

## CP(CC(=O)O)c1nncc2ncc(Cl)nc12

C-P: C[P]c1nncc2ncc(Cl)nc12 + [CH2]C(=O)O; 290
C-P: [CH3] + O=C(O)C[P]c1nncc2ncc(Cl)nc12; 308
C-P: C[P]CC(=O)O + Clc1cnc2cnn[c]c2n1; 356
C-C: [CH2]P(C)c1nncc2ncc(Cl)nc12 + O=[C]O; 379
C-Cl: CP(CC(=O)O)c1nncc2nc[c]nc12 + [Cl]; 386
C-H: CP([CH]C(=O)O)c1nncc2ncc(Cl)nc12 + [H]; 391
C-H: [CH2]P(CC(=O)O)c1nncc2ncc(Cl)nc12 + [H]; 414
C-H: CP(CC(=O)O)c1nncc2n[c]c(Cl)nc12 + [H]; 453
C-H: CP(CC(=O)O)c1nn[c]c2ncc(Cl)nc12 + [H]; 455
O-H: CP(CC([O])=O)c1nncc2ncc(Cl)nc12 + [H]; 459
C-O: CP(C[C]=O)c1nncc2ncc(Cl)nc12 + [OH]; 459

## COc1cc(S)on1

C-O: [CH3] + [O]c1cc(S)on1; 296
S-H: COc1cc([S])on1 + [H]; 329
C-S: COc1c[c]on1 + [SH]; 389
C-H: [CH2]Oc1cc(S)on1 + [H]; 417

## COc1ccc(C2C(=O)NC(=O)C2P(C)C)cc1

C-O: [CH3] + CP(C)C1C(=O)NC(=O)C1c1ccc([O])cc1; 273
C-P: COc1ccc(C2[CH]C(=O)NC2=O)cc1 + C[P]C; 289
C-P: COc1ccc(C2C(=O)NC(=O)C2[P]C)cc1 + [CH3]; 313
C-H: COc1ccc([C]2C(=O)NC(=O)C2P(C)C)cc1 + [H]; 327
C-H: COc1ccc(C2[C](P(C)C)C(=O)NC2=O)cc1 + [H]; 365
C-C: COc1cc[c]cc1 + CP(C)C1[CH]C(=O)NC1=O; 402
C-H: [CH2]Oc1ccc(C2C(=O)NC(=O)C2P(C)C)cc1 + [H]; 409
C-H: [CH2]P(C)C1C(=O)NC(=O)C1c1ccc(OC)cc1 + [H]; 411
C-O: C[O] + CP(C)C1C(=O)NC(=O)C1c1cc[c]cc1; 428
C-H: COc1c[c]c(C2C(=O)NC(=O)C2P(C)C)cc1 + [H]; 471
C-H: COc1[c]cc(C2C(=O)NC(=O)C2P(C)C)cc1 + [H]; 472
N-H: COc1ccc(C2C(=O)[N]C(=O)C2P(C)C)cc1 + [H]; 487

## CC(=O)CSCC=O

C-S: CC(=O)C[S] + [CH2]C=O; 284
C-S: [CH2]C(C)=O + O=CC[S]; 289
C-C: [CH2]SCC(C)=O + [CH]=O; 319
C-C: C[C]=O + [CH2]SCC=O; 320
C-H: CC(=O)CS[CH]C=O + [H]; 350
C-C: [CH3] + O=[C]CSCC=O; 354
C-H: CC(=O)[CH]SCC=O + [H]; 365
C-H: CC(=O)CSC[C]=O + [H]; 372
C-H: [CH2]C(=O)CSCC=O + [H]; 405

## C[Si](C)(C)COC=O

C-O: [CH2][Si](C)(C)C + [O]C=O; 361
C-Si: C[Si](C)C + [CH2]OC=O; 365
C-O: C[Si](C)(C)C[O] + [CH]=O; 380
C-Si: [CH3] + C[Si](C)COC=O; 389
C-H: C[Si](C)(C)[CH]OC=O + [H]; 393
C-H: C[Si](C)(C)CO[C]=O + [H]; 413
C-H: [CH2][Si](C)(C)COC=O + [H]; 424